Conformers, calculated (isolated molecules, atoms numbered as in the SMILES, hydrogens last, machine-learned potential, ±0.004 eV):

Cl/N=C\C=C/c1ccc(Cl)cc1

| conformer | shape | ΔE (eV) |
| --- | --- | --- |
| 1 | N2-C3-C4-C5 -180°; C4-C5-C6-C7 -91° | 0.000 |
| 2 | N2-C3-C4-C5 -59°; C4-C5-C6-C7 -30° | 0.099 |

Cl/N=C\C=C\c1ccc(Cl)cc1

| conformer | shape | ΔE (eV) |
| --- | --- | --- |
| 1 | N2-C3-C4-C5 180°; C4-C5-C6-C7 179° | 0.000 |
| 2 | N2-C3-C4-C5 -18°; C4-C5-C6-C7 -8° | 0.217 |